Conformers of C#Cn1nncc1Sc1ccnc(S(C)(=O)=O)c1S(N)(=O)=O (calculated, gas phase, atoms numbered as in the SMILES, hydrogens last, ±0.004 eV)

conformer: shape, relative energy (eV)
1: C6-C7-S8-C9 -117°; C7-S8-C9-C10 32°; N12-C13-S14-C15 -10°; C13-C18-S19-N20 20°; C18-S19-N20-H30 -72°; hydrogen bond N20-H···O16 2.08 Å, 0.000
2: C6-C7-S8-C9 -117°; C7-S8-C9-C10 31°; N12-C13-S14-C15 -8°; C13-C18-S19-N20 19°; C18-S19-N20-H30 -72°; hydrogen bond N20-H···O16 2.08 Å, 0.000
3: C6-C7-S8-C9 -104°; C7-S8-C9-C10 -5°; N12-C13-S14-C15 22°; C13-C18-S19-N20 81°; C18-S19-N20-H30 -88°; hydrogen bond N20-H···O17 2.04 Å, 0.107
4: C6-C7-S8-C9 85°; C7-S8-C9-C10 64°; N12-C13-S14-C15 -1°; C13-C18-S19-N20 6°; C18-S19-N20-H30 -68°; hydrogen bond N20-H···O16 2.14 Å; hydrogen bond N20-H···O17 2.26 Å, 0.136